Computed vibrations (isolated molecules, harmonic):

CCC/C(=N/C)C(F)(F)F, C6H10F3N

Vibrational wavenumbers, cm⁻¹: 22, 80, 89, 132, 134, 215, 246, 250, 275, 310, 321, 373, 483, 503, 585, 638, 698, 752, 779, 881, 919, 1012, 1066, 1100, 1103, 1141, 1143, 1182, 1191, 1231, 1263, 1292, 1332, 1350, 1420, 1422, 1448, 1472, 1497, 1498, 1509, 1516, 1520, 1740, 3025, 3035, 3051, 3057, 3061, 3092, 3115, 3118, 3122, 3138
Zero-point energy: 418.4 kJ/mol
Entropy at 298.15 K (vibrations below 60 cm^-1 counted as 60): 434.1 J/(mol K)
Rotational constants (GHz): 1.941, 0.833, 0.660

CCC/C(=N\C)C(F)(F)F, C6H10F3N

Vibrational wavenumbers, cm⁻¹: 42, 62, 82, 120, 162, 200, 218, 246, 310, 331, 346, 401, 437, 529, 585, 648, 726, 751, 806, 878, 912, 989, 1062, 1106, 1112, 1131, 1140, 1167, 1175, 1243, 1269, 1310, 1334, 1384, 1403, 1420, 1441, 1488, 1496, 1506, 1508, 1516, 1525, 1744, 3033, 3037, 3046, 3059, 3083, 3103, 3112, 3117, 3122, 3122
Zero-point energy: 419.3 kJ/mol
Entropy at 298.15 K (vibrations below 60 cm^-1 counted as 60): 435.4 J/(mol K)
Rotational constants (GHz): 1.644, 0.952, 0.706